## Calculated weakest bonds of unstable molecules (gas phase, 298.15 K, ±2 kJ/mol)

molecule: weakest bond | bond dissociation enthalpy (kJ/mol)
- O=[N+]([O-])NC=Cc1ccccc1: N-N | 124